## Calculated conformers of O=C(N[C@@H]1CCCCNC1)c1ccccc1 (gas phase, atoms numbered as in the SMILES, hydrogens last, ±0.004 eV)

conformer	shape	energy above the lowest (eV)
1	O1-C2-N3-C4 -3°; C2-N3-C4-C5 -154°; O1-C2-C11-C12 -155°	0.000
2	O1-C2-N3-C4 -2°; C2-N3-C4-C5 -77°; O1-C2-C11-C12 -156°	0.020
3	O1-C2-N3-C4 4°; C2-N3-C4-C5 -145°; O1-C2-C11-C12 -23°	0.028
4	O1-C2-N3-C4 2°; C2-N3-C4-C5 -78°; O1-C2-C11-C12 156°	0.101
5	O1-C2-N3-C4 5°; C2-N3-C4-C5 -159°; O1-C2-C11-C12 -23°	0.166